## Electron affinities of radicals (computed, isolated molecules, 298.15 K, from a machine-learned potential, ±1.9 kJ/mol)

radical: anion; electron affinity (kJ/mol)
[NH]NC1CNCS1: [NH-]NC1CNCS1; 49.3
[CH2]C(=O)C1CCN(O)C1: [CH2-]C(=O)C1CCN(O)C1; 195.4
CC(=O)[C]1CCN(O)C1: CC(=O)[C-]1CCN(O)C1; 159.1
CC(=O)C1CCN([O])C1: CC(=O)C1CCN([O-])C1; 90.5
CP(C)C1SCC1[NH]: CP(C)C1SCC1[NH-]; 151.2
Cc1cnc(C[NH])cn1: Cc1cnc(C[NH-])cn1; 121.1
[O]c1ncc(Br)cn1: [O-]c1ncc(Br)cn1; 334.1
[NH]NCSC1CCCO1: [NH-]NCSC1CCCO1; 38.2
CN(C)C1CCCC[N]1: CN(C)C1CCCC[N-]1; 96.0
[NH]C(=O)C1NCCO1: [NH-]C(=O)C1NCCO1; 308.9
NC(=O)[C]1NCCO1: NC(=O)[C-]1NCCO1; 62.6
NC(=O)C1[N]CCO1: NC(=O)C1[N-]CCO1; 165.2
c1nc2c(o1)[N]CO2: c1nc2c(o1)[N-]CO2; 112.6
N#CC1([NH])CCC1: N#CC1([NH-])CCC1; 168.1